Reaction thermochemistry (calculated, isolated molecules, 298.15 K, machine-learned potential, ±0.9 kcal/mol):

| reaction | type | ΔH (kcal/mol) | Gibbs energy of reaction (kcal/mol) |
| --- | --- | --- | --- |
| CN(C)c1ccc2ccc(C=O)nc2c1 + ClCl → CN(CCl)c1ccc2ccc(C=O)nc2c1 + Cl | chlorination of a saturated carbon | -32.6 | -31.6 |
| CN(C)c1ccc2ccc(C=O)nc2c1 + [H][H] → CN(C)c1ccc2ccc(CO)nc2c1 | hydrogenation of the C=O bond | -18.0 | -9.3 |
| CN(C)c1ccc2ccc(C=O)nc2c1 + O[N+](=O)[O-] → CN(C)c1ccc2c([N+](=O)[O-])cc(C=O)nc2c1 + O | nitration of the aromatic ring with nitric acid | -25.2 | -24.0 |
| CN(C)c1ccc2ccc(C=O)nc2c1 + CN → CN=Cc1ccc2ccc(N(C)C)cc2n1 + O | imine formation with methylamine | -6.0 | -4.7 |